Calculated positions (Å) and forces (eV/Å, ±0.009), a distorted molecule. Atoms in the order of the SMILES, hydrogens last

# C=C[C@H](OC(=O)CC1CCC1)S(C)(=O)=O

Energy above the relaxed shape: 2.101 eV

31
positions, forces
C -1.651 -2.993 1.970 0.778 -0.543 -3.094
C -1.563 -1.831 2.567 0.237 0.765 -2.113
C -1.212 -0.608 1.821 1.400 0.237 -1.219
O -0.762 -0.866 0.438 -1.701 0.966 1.208
C -1.387 0.007 -0.444 2.058 -3.114 -2.699
O -2.302 0.692 -0.219 -1.763 1.711 1.044
C -0.751 -0.220 -1.838 2.078 -1.034 3.201
C 0.497 0.625 -1.849 0.905 2.096 0.887
C 0.240 2.236 -1.739 3.436 -2.145 -1.477
C 1.571 2.340 -2.817 -5.855 -0.201 -0.919
C 1.216 0.836 -3.193 1.206 1.403 1.094
S 0.274 0.152 2.460 -1.764 2.530 6.622
C 1.505 -1.091 2.453 2.356 3.384 -1.717
O -0.078 0.492 3.925 1.015 -1.626 -4.000
O 0.636 1.299 1.697 0.413 -0.151 -1.193
H -1.955 -3.818 2.511 -0.566 -1.615 0.972
H -1.415 -3.192 0.849 -0.387 0.705 2.220
H -1.826 -1.647 3.546 -0.429 0.081 2.035
H -1.979 0.181 1.886 0.322 -0.289 -0.251
H -1.388 0.066 -2.581 -1.829 0.812 -1.858
H -0.454 -1.276 -1.957 -0.390 0.307 0.114
H 1.230 0.378 -1.000 -1.048 0.034 -1.305
H 0.464 2.686 -0.781 -0.621 0.126 0.109
H -0.666 2.456 -2.250 -0.712 0.619 -0.043
H 1.363 3.167 -3.567 0.851 -1.221 0.772
H 2.386 2.444 -2.225 2.667 0.420 1.343
H 0.512 0.875 -3.997 -0.308 -0.354 -0.577
H 2.092 0.219 -3.387 -0.278 -0.201 -0.303
H 1.212 -1.832 3.103 -0.542 -1.966 0.900
H 2.434 -0.526 2.888 -1.690 -1.068 -0.880
H 1.640 -1.259 1.355 0.161 -0.668 1.129